# Electron affinities of radicals (computed, isolated molecules, 298.15 K, from a machine-learned potential, ±0.4 kcal/mol)

| radical | anion | electron affinity (kcal/mol) |
| --- | --- | --- |
| [C]#CCCOB(O)O | [C-]#CCCOB(O)O | 80.1 |
| C#CCCOB([O])O | C#CCCOB([O-])O | 80.3 |
| [C]#CCOB(O)O | [C-]#CCOB(O)O | 83.7 |
| C#CCOB([O])O | C#CCOB([O-])O | 80.0 |